# Computed bond strengths (gas phase, 298.15 K, some bonds left out, from a machine-learned potential, ±0.4 kcal/mol)

## CC#CCC=O

bond	radicals formed	bond dissociation enthalpy (kcal/mol)
C-C	methyl radical, [CH3] + [C]#CCC=O	126.2
C-C	[C]#CC + [CH2]C=O	116.2
C-C	[CH2]C#CC + formyl radical, [CH]=O	71.0
C-H	[CH2]C#CCC=O + hydrogen atom, [H]	91.4
C-H	CC#C[CH]C=O + hydrogen atom, [H]	81.8
C-H	CC#CC[C]=O + hydrogen atom, [H]	90.0

## COCOC[N+](=O)[O-]

bond	radicals formed	bond dissociation enthalpy (kcal/mol)
C-O	methyl radical, [CH3] + [O]COC[N+](=O)[O-]	83.1
C-O	methoxy radical, C[O] + [CH2]OC[N+](=O)[O-]	91.3
C-O	[CH2]OC + [O]C[N+](=O)[O-]	90.4
C-O	COC[O] + [CH2][N+](=O)[O-]	85.9
C-H	[CH2]OCOC[N+](=O)[O-] + hydrogen atom, [H]	97.8
C-H	CO[CH]OC[N+](=O)[O-] + hydrogen atom, [H]	99.0
C-H	COCO[CH][N+](=O)[O-] + hydrogen atom, [H]	94.2
C-N	[CH2]OCOC + O=[N+][O-]	59.2

## Nc1nc(C(=O)O)cs1

bond	radicals formed	bond dissociation enthalpy (kcal/mol)
C-N	amino radical, [NH2] + O=C(O)c1cs[c]n1	107.8
C-C	Nc1n[c]cs1 + O=[C]O	108.4
C-O	Nc1nc([C]=O)cs1 + hydroxyl radical, [OH]	110.7
N-H	[NH]c1nc(C(=O)O)cs1 + hydrogen atom, [H]	89.8
O-H	Nc1nc(C([O])=O)cs1 + hydrogen atom, [H]	110.9
C-H	Nc1nc(C(=O)O)[c]s1 + hydrogen atom, [H]	121.0

## [C-]#[N+]CCO

bond	radicals formed	bond dissociation enthalpy (kcal/mol)
C-C	[C-]#[N+][CH2] + [CH2]O	82.4
C-O	[C-]#[N+]C[CH2] + hydroxyl radical, [OH]	96.1
C-H	[C-]#[N+][CH]CO + hydrogen atom, [H]	95.7
C-H	[C-]#[N+]C[CH]O + hydrogen atom, [H]	96.5
O-H	[C-]#[N+]CC[O] + hydrogen atom, [H]	106.9

## CN(O)c1nnns1

bond	radicals formed	bond dissociation enthalpy (kcal/mol)
C-N	methyl radical, [CH3] + O[N]c1nnns1	67.6
N-O	C[N]c1nnns1 + hydroxyl radical, [OH]	55.9
C-N	C[N]O + [c]1nnns1	87.4
C-H	[CH2]N(O)c1nnns1 + hydrogen atom, [H]	95.0
O-H	CN([O])c1nnns1 + hydrogen atom, [H]	74.4

## OOCC(F)(F)F

bond	radicals formed	bond dissociation enthalpy (kcal/mol)
O-O	hydroxyl radical, [OH] + [O]CC(F)(F)F	44.3
C-O	[O]O + [CH2]C(F)(F)F	68.9
C-F	OOC[C](F)F + fluorine atom, [F]	126.6
O-H	[O]OCC(F)(F)F + hydrogen atom, [H]	88.7

## NC1CCN(S)CC1

bond	radicals formed	bond dissociation enthalpy (kcal/mol)
C-N	amino radical, [NH2] + SN1CC[CH]CC1	86.8
N-S	NC1CC[N]CC1 + sulfanyl radical, [SH]	63.5
N-H	[NH]C1CCN(S)CC1 + hydrogen atom, [H]	101.0
C-H	N[C]1CCN(S)CC1 + hydrogen atom, [H]	91.3
C-H	NC1[CH]CN(S)CC1 + hydrogen atom, [H]	101.0
C-H	NC1C[CH]N(S)CC1 + hydrogen atom, [H]	93.7
S-H	NC1CCN([S])CC1 + hydrogen atom, [H]	70.4

## CC#CC=C=CC

bond	radicals formed	bond dissociation enthalpy (kcal/mol)
C-C	methyl radical, [CH3] + [C]#CC=C=CC	122.5
C-C	[C]#CC + [CH]=C=CC	114.4
C-C	[CH]=C=CC#CC + methyl radical, [CH3]	74.5
C-H	[CH2]C#CC=C=CC + hydrogen atom, [H]	87.9
C-H	CC#C[C]=C=CC + hydrogen atom, [H]	81.7
C-H	C[C]=C=CC#CC + hydrogen atom, [H]	81.8
C-H	[CH2]C=C=CC#CC + hydrogen atom, [H]	89.5